# Acidities (computed, gas phase, 298.15 K, from a machine-learned potential, ±0.02 eV)

## C#CCC(C)(C)C1CC1

| ion formed | atom | deprotonation enthalpy (eV) |
| --- | --- | --- |
| [C-]#CCC(C)(C)C1CC1 | C | 16.420 |

## C#CCC(C)(C)O

| ion formed | atom | deprotonation enthalpy (eV) |
| --- | --- | --- |
| C#CCC(C)(C)[O-] | O | 16.041 |
| [C-]#CCC(C)(C)O | C | 16.124 |

## C#CCC(C)(C)OC

| ion formed | atom | deprotonation enthalpy (eV) |
| --- | --- | --- |
| [C-]#CCC(C)(C)OC | C | 16.379 |

## C#CCC(C)(C)[N+](=O)[O-]

| ion formed | atom | deprotonation enthalpy (eV) |
| --- | --- | --- |
| [C-]#CCC(C)(C)[N+](=O)[O-] | C | 15.974 |